Electron affinities of radicals (calculated, isolated molecules, 298.15 K, ±3 kJ/mol)

radical,anion,electron affinity (kJ/mol)
CNC(C)(C)c1c(Cl)oc([N+](=O)[O-])c1[NH],CNC(C)(C)c1c(Cl)oc([N+](=O)[O-])c1[NH-],292